# Computed vibrations (gas phase, harmonic)

## O=C(NC1CCCC1)N[C@H]1C[C@@H]2CCN[C@H]2C1, C13H23N3O

Frequencies (harmonic, cm-1): 16, 21, 31, 40, 71, 76, 82, 100, 165, 207, 228, 247, 291, 342, 348, 407, 451, 469, 489, 497, 526, 578, 609, 628, 630, 654, 753, 778, 785, 813, 828, 846, 855, 880, 897, 916, 924, 939, 954, 974, 978, 986, 1007, 1022, 1029, 1056, 1065, 1089, 1105, 1136, 1145, 1152, 1156, 1172, 1184, 1195, 1209, 1220, 1233, 1239, 1246, 1259, 1268, 1274, 1292, 1299, 1304, 1307, 1321, 1330, 1333, 1340, 1343, 1355, 1376, 1380, 1406, 1407, 1425, 1435, 1490, 1494, 1501, 1501, 1502, 1504, 1508, 1527, 1532, 1553, 1754, 2916, 3001, 3020, 3027, 3031, 3042, 3051, 3053, 3058, 3069, 3075, 3082, 3095, 3103, 3108, 3112, 3114, 3115, 3121, 3124, 3549, 3600, 3603
Zero-point energy: 947 kJ/mol
Entropy at 298.15 K (vibrations below 60 cm^-1 counted as 60): 550.7 J/(mol K)
Rotational constants (GHz): 1.751, 0.152, 0.149

## N[C@H](Br)CCc1ccc(F)cc1, C9H11BrFN

Frequencies (harmonic, cm-1): 27, 45, 57, 136, 144, 242, 275, 316, 350, 362, 397, 422, 427, 466, 505, 511, 579, 645, 721, 736, 796, 821, 832, 846, 864, 949, 961, 978, 1007, 1035, 1058, 1110, 1148, 1178, 1188, 1203, 1229, 1239, 1265, 1312, 1320, 1334, 1370, 1378, 1445, 1452, 1476, 1496, 1553, 1643, 1660, 1673, 3032, 3054, 3080, 3110, 3142, 3174, 3187, 3215, 3216, 3532, 3626
Zero-point energy: 488 kJ/mol
Entropy at 298.15 K (vibrations below 60 cm^-1 counted as 60): 454.5 J/(mol K)
Rotational constants (GHz): 1.298, 0.319, 0.295

## CP(C)[C@]1(S(=O)(=O)NCCCc2nnon2)CCNCN1, C10H21N6O3PS

Frequencies (harmonic, cm-1): 11, 16, 30, 41, 68, 71, 111, 117, 151, 159, 168, 175, 188, 199, 220, 244, 246, 250, 268, 273, 294, 302, 334, 341, 363, 389, 409, 430, 470, 498, 508, 558, 583, 602, 644, 654, 671, 695, 710, 727, 739, 751, 789, 805, 832, 839, 857, 874, 877, 896, 906, 943, 944, 969, 974, 999, 1015, 1042, 1051, 1055, 1091, 1097, 1106, 1114, 1151, 1159, 1180, 1202, 1216, 1232, 1254, 1280, 1315, 1320, 1327, 1333, 1349, 1351, 1361, 1375, 1375, 1381, 1403, 1413, 1458, 1458, 1462, 1466, 1474, 1482, 1484, 1487, 1490, 1496, 1500, 1508, 1508, 1523, 1598, 3033, 3035, 3037, 3042, 3045, 3054, 3060, 3066, 3092, 3103, 3107, 3112, 3115, 3124, 3125, 3143, 3154, 3156, 3496, 3510, 3563
Zero-point energy: 899 kJ/mol
Entropy at 298.15 K (vibrations below 60 cm^-1 counted as 60): 643.6 J/(mol K)
Rotational constants (GHz): 0.503, 0.172, 0.151

## N[C@H](CCc1ccccc1)C1CCC1, C13H19N

Frequencies (harmonic, cm-1): 22, 36, 50, 88, 124, 143, 177, 202, 248, 294, 348, 360, 411, 417, 436, 499, 501, 584, 629, 644, 711, 752, 767, 787, 789, 844, 859, 878, 906, 925, 940, 959, 967, 976, 987, 991, 1004, 1019, 1048, 1050, 1064, 1082, 1107, 1126, 1167, 1172, 1190, 1199, 1205, 1228, 1232, 1256, 1260, 1265, 1275, 1282, 1295, 1323, 1331, 1352, 1363, 1373, 1405, 1440, 1477, 1482, 1486, 1489, 1503, 1517, 1533, 1632, 1654, 1659, 2952, 3028, 3040, 3043, 3048, 3054, 3068, 3076, 3088, 3109, 3113, 3130, 3164, 3168, 3184, 3194, 3206, 3492, 3572
Zero-point energy: 775 kJ/mol
Entropy at 298.15 K (vibrations below 60 cm^-1 counted as 60): 484.1 J/(mol K)
Rotational constants (GHz): 1.163, 0.368, 0.344

## CC[C@H]1C(=O)NC(=O)[C@@H]1Cc1ccccc1, C13H15NO2

Frequencies (harmonic, cm-1): 24, 35, 65, 91, 101, 138, 160, 187, 209, 253, 300, 334, 357, 402, 414, 468, 495, 553, 592, 604, 628, 632, 660, 689, 716, 740, 773, 776, 809, 855, 867, 901, 939, 947, 960, 994, 1010, 1010, 1018, 1050, 1064, 1086, 1105, 1129, 1158, 1174, 1198, 1204, 1219, 1231, 1244, 1272, 1308, 1320, 1344, 1346, 1361, 1369, 1377, 1389, 1394, 1420, 1487, 1490, 1499, 1508, 1515, 1534, 1632, 1654, 1795, 1838, 3030, 3033, 3035, 3049, 3057, 3089, 3105, 3111, 3121, 3163, 3181, 3189, 3197, 3208, 3622
Zero-point energy: 680 kJ/mol
Entropy at 298.15 K (vibrations below 60 cm^-1 counted as 60): 499.7 J/(mol K)
Rotational constants (GHz): 0.721, 0.418, 0.362

## C[C@H]1CC[C@@H]2CCC[C@H]2[C@H]1[C@H](O)[C@H]1C[C@@H]1NCc1ccccc1, C21H31NO

Frequencies (harmonic, cm-1): 16, 37, 42, 51, 64, 79, 103, 112, 139, 156, 166, 192, 220, 240, 245, 259, 275, 290, 315, 331, 347, 352, 354, 386, 400, 411, 415, 450, 491, 500, 533, 554, 607, 615, 628, 668, 712, 724, 748, 766, 772, 776, 814, 832, 845, 852, 861, 893, 905, 914, 922, 929, 945, 956, 968, 978, 981, 988, 1006, 1012, 1018, 1019, 1036, 1047, 1048, 1054, 1056, 1073, 1077, 1098, 1101, 1112, 1123, 1130, 1141, 1151, 1153, 1173, 1187, 1192, 1197, 1206, 1217, 1228, 1238, 1242, 1247, 1269, 1273, 1283, 1285, 1302, 1314, 1320, 1322, 1329, 1336, 1339, 1345, 1355, 1360, 1366, 1369, 1376, 1397, 1401, 1406, 1418, 1423, 1429, 1459, 1476, 1486, 1488, 1491, 1495, 1498, 1498, 1500, 1505, 1512, 1520, 1530, 1632, 1651, 2961, 2981, 2997, 3004, 3016, 3027, 3029, 3038, 3040, 3047, 3048, 3056, 3060, 3074, 3085, 3094, 3096, 3098, 3110, 3111, 3129, 3131, 3158, 3166, 3183, 3191, 3195, 3205, 3232, 3492, 3820
Zero-point energy: 1276 kJ/mol
Entropy at 298.15 K (vibrations below 60 cm^-1 counted as 60): 633.6 J/(mol K)
Rotational constants (GHz): 0.396, 0.205, 0.175